# Reaction enthalpies from bond strengths, calculated (isolated molecules, 298.15 K, bond dissociation enthalpies in kJ/mol, ±2 kJ/mol)

O=[N+]([O-])c1cnns1 + C (methane) → Cc1cnns1 + O=[NH+][O-]: ΔH -29.9 kJ/mol
  broken: C-N in O=[N+]([O-])c1cnns1 286.3, C-H in C (methane) 438.0
  formed: C-C in Cc1cnns1 459.7, N-H in O=[NH+][O-] 294.5

CSC(C)CS(C)(=O)=O + OO (hydrogen peroxide) → CO (methanol) + CSC(O)CS(C)(=O)=O: ΔH -210.6 kJ/mol
  broken: C-C in CSC(C)CS(C)(=O)=O 333.9, O-O in OO (hydrogen peroxide) 209.5
  formed: C-O in CO (methanol) 384.1, C-O in CSC(O)CS(C)(=O)=O 369.9

C1Cc2[nH]nnc2S1 + ClCl (chlorine) → ClC1Cc2[nH]nnc2S1 + Cl (hydrogen chloride): ΔH -117.1 kJ/mol
  broken: C-H in C1Cc2[nH]nnc2S1 378.8, Cl-Cl in ClCl (chlorine) 242.0
  formed: C-Cl in ClC1Cc2[nH]nnc2S1 306.8, H-Cl in Cl (hydrogen chloride) 431.1